**Heats of reaction (calculated, gas phase, 298.15 K, ±0.04 eV)**

| reaction | type | reaction enthalpy (eV) |
| --- | --- | --- |
| C=Cc1cc(C(=O)OC)cc(S(C)(=O)=O)c1 + C (methane) = C=C (ethylene) + COC(=O)c1cc(C)cc(S(C)(=O)=O)c1 | exchange of groups with methane | 0.284 |
| C=Cc1cc(C)cc(CC)c1 + C=CC=C (1,3-butadiene) = CCc1cc(C)cc(C2CC=CCC2)c1 | Diels-Alder reaction with 1,3-butadiene | -1.622 |
| C=Cc1cc(C=C)cc(C(=O)OC)c1 + ClCl (chlorine) = C=Cc1cc(C(=O)OC)cc(C=C)c1Cl + Cl (hydrogen chloride) | chlorination of the aromatic ring | -1.203 |
| C=Cc1cc(C=C)cc(N(C)C)c1 + Br (hydrogen bromide) = C=Cc1cc(CCBr)cc(N(C)C)c1 | addition of hydrogen bromide to the C=C bond | -0.675 |
| C=Cc1cc(C=O)cc(OC(C)=O)c1 + C#N (hydrogen cyanide) = C=Cc1cc(OC(C)=O)cc(C(O)C#N)c1 | addition of hydrogen cyanide to the carbonyl group | -0.396 |
| C=Cc1cc(CO)cc(C(=O)OC)c1 + O (water) = C=Cc1cc(CO)cc(C(=O)O)c1 + CO (methanol) | hydrolysis of the C(=O)-O bond | 0.215 |